# Conformers, computed (gas phase, atoms numbered as in the SMILES, hydrogens last, machine-learned potential, ±0.4 kJ/mol)

## COC(=O)COCN

conformer	shape	energy above the lowest (kJ/mol)
1	C1-O2-C3-O4 0°; O2-C3-C5-O6 172°; C3-C5-O6-C7 70°; C5-O6-C7-N8 -115°; O6-C7-N8-H16 -62°; hydrogen bond N8-H···O4 2.26 Å	0.00
2	C1-O2-C3-O4 0°; O2-C3-C5-O6 -178°; C3-C5-O6-C7 -75°; C5-O6-C7-N8 -178°; O6-C7-N8-H16 -63°	0.28
3	C1-O2-C3-O4 0°; O2-C3-C5-O6 -10°; C3-C5-O6-C7 -77°; C5-O6-C7-N8 180°; O6-C7-N8-H16 -61°	4.26
4	C1-O2-C3-O4 0°; O2-C3-C5-O6 172°; C3-C5-O6-C7 77°; C5-O6-C7-N8 64°; O6-C7-N8-H16 83°	5.39

## COC(=O)COCS

conformer	shape	energy above the lowest (kJ/mol)
1	C1-O2-C3-O4 0°; O2-C3-C5-O6 172°; C3-C5-O6-C7 74°; C5-O6-C7-S8 68°; O6-C7-S8-H16 66°	0.00
2	C1-O2-C3-O4 0°; O2-C3-C5-O6 -4°; C3-C5-O6-C7 -76°; C5-O6-C7-S8 -69°; O6-C7-S8-H16 -67°	5.53
3	C1-O2-C3-O4 1°; O2-C3-C5-O6 -173°; C3-C5-O6-C7 -174°; C5-O6-C7-S8 69°; O6-C7-S8-H16 67°	8.65
4	C1-O2-C3-O4 0°; O2-C3-C5-O6 18°; C3-C5-O6-C7 -180°; C5-O6-C7-S8 69°; O6-C7-S8-H16 69°	9.90
5	C1-O2-C3-O4 0°; O2-C3-C5-O6 173°; C3-C5-O6-C7 71°; C5-O6-C7-S8 -133°; O6-C7-S8-H16 70°	10.74

## COC(=O)COCc1ccc(OC)cc1

conformer	shape	energy above the lowest (kJ/mol)
1	C1-O2-C3-O4 0°; O2-C3-C5-O6 175°; C3-C5-O6-C7 73°; C5-O6-C7-C8 62°; O6-C7-C8-C9 57°	0.00
2	C1-O2-C3-O4 0°; O2-C3-C5-O6 178°; C3-C5-O6-C7 70°; C5-O6-C7-C8 58°; O6-C7-C8-C9 -117°	0.06
3	C1-O2-C3-O4 0°; O2-C3-C5-O6 175°; C3-C5-O6-C7 74°; C5-O6-C7-C8 62°; O6-C7-C8-C9 55°	0.79
4	C1-O2-C3-O4 0°; O2-C3-C5-O6 179°; C3-C5-O6-C7 76°; C5-O6-C7-C8 -172°; O6-C7-C8-C9 -105°	3.30
5	C1-O2-C3-O4 0°; O2-C3-C5-O6 -28°; C3-C5-O6-C7 -67°; C5-O6-C7-C8 -63°; O6-C7-C8-C9 108°	4.56